Calculated vibrations (gas phase, harmonic)

CO[P@](=O)(O)OCP(C)C, C4H12O4P2:

Vibrational wavenumbers, cm⁻¹: 14, 37, 75, 107, 115, 122, 162, 185, 200, 223, 247, 256, 258, 321, 375, 396, 447, 495, 546, 680, 731, 748, 781, 797, 844, 892, 934, 944, 950, 973, 1056, 1062, 1111, 1193, 1219, 1270, 1314, 1317, 1328, 1352, 1464, 1472, 1473, 1484, 1485, 1486, 1510, 1518, 3036, 3038, 3045, 3055, 3105, 3126, 3128, 3130, 3131, 3140, 3171, 3855
Zero-point energy: 454.1 kJ/mol
Entropy at 298.15 K (vibrations below 60 cm^-1 counted as 60): 489.1 J/(mol K)
Rotational constants (GHz): 1.951, 0.512, 0.485

CO[P@](=O)(O)OCc1ccc(C(F)(F)F)cc1, C9H10F3O4P:

Vibrational wavenumbers, cm⁻¹: 6, 26, 34, 43, 63, 83, 110, 136, 142, 174, 204, 210, 266, 322, 335, 355, 375, 406, 414, 421, 463, 503, 516, 555, 585, 600, 645, 649, 746, 776, 779, 835, 858, 869, 885, 951, 980, 994, 1001, 1039, 1053, 1066, 1090, 1116, 1131, 1180, 1192, 1206, 1208, 1221, 1247, 1280, 1312, 1339, 1356, 1358, 1411, 1452, 1485, 1508, 1511, 1518, 1561, 1632, 1670, 3057, 3080, 3140, 3141, 3175, 3187, 3195, 3211, 3216, 3856
Zero-point energy: 506.7 kJ/mol
Entropy at 298.15 K (vibrations below 60 cm^-1 counted as 60): 558.8 J/(mol K)
Rotational constants (GHz): 1.185, 0.179, 0.175

CO[P@](=O)(O)OCc1ccc(F)cc1, C8H10FO4P:

Vibrational wavenumbers, cm⁻¹: 28, 42, 50, 78, 103, 117, 153, 176, 237, 259, 319, 334, 357, 422, 422, 427, 452, 482, 496, 536, 587, 644, 725, 777, 794, 835, 851, 868, 885, 932, 966, 984, 996, 1035, 1051, 1067, 1117, 1124, 1179, 1193, 1222, 1245, 1268, 1278, 1310, 1323, 1347, 1409, 1452, 1487, 1509, 1511, 1518, 1555, 1644, 1658, 3058, 3084, 3142, 3145, 3175, 3186, 3194, 3216, 3218, 3841
Zero-point energy: 473.1 kJ/mol
Entropy at 298.15 K (vibrations below 60 cm^-1 counted as 60): 497.8 J/(mol K)
Rotational constants (GHz): 1.487, 0.320, 0.307

CO[P@](=O)(O)OCc1ccco1, C6H9O5P:

Vibrational wavenumbers, cm⁻¹: 32, 46, 59, 65, 131, 143, 152, 201, 219, 296, 332, 345, 403, 468, 505, 537, 612, 647, 749, 760, 773, 843, 877, 891, 900, 933, 952, 989, 1036, 1050, 1054, 1109, 1112, 1185, 1188, 1221, 1254, 1261, 1311, 1323, 1405, 1432, 1484, 1490, 1510, 1514, 1540, 1644, 3053, 3096, 3135, 3158, 3173, 3262, 3273, 3292, 3861
Zero-point energy: 414.4 kJ/mol
Entropy at 298.15 K (vibrations below 60 cm^-1 counted as 60): 470.9 J/(mol K)
Rotational constants (GHz): 1.710, 0.568, 0.529